Proton affinities, calculated (gas phase, 298.15 K, from a machine-learned potential, ±2 kJ/mol):

O=C(CCO)Cc1ccc(Cl)cc1

ion formed: atom | proton affinity (kJ/mol)
- OCCC(=[OH+])Cc1ccc(Cl)cc1: O | 870.1

NCC1CCN(F)C(=O)C1

- [NH3+]CC1CCN(F)C(=O)C1: N | 910.5
- NCC1CCN(F)C(=[OH+])C1: O | 890.5

N#CC1CC(CN)OC1=O

- N#CC1CC(C[NH3+])OC1=O: N | 876.9
- N#CC1CC(CN)OC1=[OH+]: O | 815.7
- [NH+]#CC1CC(CN)OC1=O: N | 800.7

CN(C)CF

- C[NH+](C)CF: N | 894.8

N#CCC(Br)CCc1ccc(Cl)cc1

- [NH+]#CCC(Br)CCc1ccc(Cl)cc1: N | 796.7

O=CCOC(=O)C(O)c1ccccc1

- O=CCOC(=[OH+])C(O)c1ccccc1: O | 852.0
- O=CCOC(=O)C([OH2+])c1ccccc1: O | 830.3
- O=CC[OH+]C(=O)C(O)c1ccccc1: O | 782.0

CCP(C)c1nnsn1

- CC[PH+](C)c1nnsn1: P | 908.3
- CCP(C)c1nsn[nH+]1: N | 860.2
- CCP(C)c1nns[nH+]1: N | 821.5
- CCP(C)c1n[nH+]sn1: N | 819.8

NC(CCO)=NO

- NC(CCO)=[NH+]O: N | 942.5
- NC(CCO)=N[OH2+]: O | 837.6

NCc1cccc(C(=O)NCC(F)(F)F)c1

- [NH3+]Cc1cccc(C(=O)NCC(F)(F)F)c1: N | 913.7
- NCc1cccc(C(=[OH+])NCC(F)(F)F)c1: O | 895.3

CCCBOC(C)=O

- CCCBOC(C)=[OH+]: O | 812.6